# Dissociation curves of CC and O=S=O, C···S, computed (isolated molecules, molecules kept rigid in the shapes that they have in contact, zero with the same shapes far apart, ±0.004 eV)

distance (Å): interaction energy (eV)
3.08: -0.022
3.28: -0.065
3.48: -0.074
3.68: -0.069
3.88: -0.059
4.18: -0.043
4.48: -0.030
4.98: -0.016
5.48: -0.009
6.48: -0.004
7.48: -0.002
9.48: 0.000